Isomers of C7H14OSi (computed, isolated molecules, 298.15 K, machine-learned potential, ±0.19 kcal/mol)

isomer: relative enthalpy (kcal/mol)
C=C/C=C\O[Si](C)(C)C: 0.0
C=C/C=C/O[Si](C)(C)C: 0.4